**Bond strengths of COP(=O)(CC(C)C)OC (calculated, gas phase, 298.15 K, ±0.02 eV)**

bond: radicals formed; bond dissociation enthalpy (eV)
C-O: [CH3] (methyl radical) + COP([O])(=O)CC(C)C; 3.882
O-P: C[O] (methoxy radical) + CO[P](=O)CC(C)C; 4.732
C-P: CO[P](=O)OC + [CH2]C(C)C; 3.980
C-C: [CH2]P(=O)(OC)OC + C[CH]C (isopropyl radical); 3.827
C-C: C[CH]CP(=O)(OC)OC + [CH3] (methyl radical); 3.770
C-H: [CH2]OP(=O)(CC(C)C)OC + [H] (hydrogen atom); 4.280
C-H: COP(=O)([CH]C(C)C)OC + [H] (hydrogen atom); 4.292
C-H: COP(=O)(C[C](C)C)OC + [H] (hydrogen atom); 4.140
C-H: [CH2]C(C)CP(=O)(OC)OC + [H] (hydrogen atom); 4.423